Electron affinities of radicals, computed (isolated molecules, 298.15 K, from a machine-learned potential, ±2 kJ/mol):

radical	anion	electron affinity (kJ/mol)
CC(CN)CC[S]	CC(CN)CC[S-]	213
COC(=O)[CH]OC(=O)CC(=O)O	COC(=O)[CH-]OC(=O)CC(=O)O	228
COC(=O)COC(=O)[CH]C(=O)O	COC(=O)COC(=O)[CH-]C(=O)O	316
COC(=O)COC(=O)CC([O])=O	COC(=O)COC(=O)CC(=O)[O-]	375